Isomers, calculated (gas phase, 298.15 K)

C14H17F3 (±0.3 kcal/mol):

isomer: enthalpy above the lowest of these (kcal/mol)
- CC(C)(C)C/C=C\c1cccc(C(F)(F)F)c1: 2.2
- CC(C)(C)C/C=C/c1cccc(C(F)(F)F)c1: 0.0

C13H13NO (±0.2 kcal/mol):

- CCc1occc1/N=C/c1ccccc1: 0.0
- CCc1occc1/N=C\c1ccccc1: 6.1

C19H26N2O2S (±0.3 kcal/mol):

- CN[C@@H]1CCC[C@H]2C[C@@H](C(=O)OC)C[C@@]21/N=C\c1ccccc1S: 11.7
- CN[C@@H]1CCC[C@@H]2C[C@@H](C(=O)OC)C[C@@]21/N=C/c1ccccc1S: 0.0
- CN[C@@H]1CCC[C@@H]2C[C@H](C(=O)OC)C[C@@]21/N=C\c1ccccc1S: 11.9
- CN[C@@H]1CCC[C@@H]2C[C@@H](C(=O)OC)C[C@@]21/N=C\c1ccccc1S: 11.7

C3H4ClNO2 (±0.17 kcal/mol):

- CC(=O)O/N=C\Cl: 0.0
- CC(=O)O/N=C/Cl: 2.1

C10H17ClN4O (±0.3 kcal/mol):

- CN(C)[C@@H]1CC[C@H](/C(Cl)=N/OC#N)CNC1: 0.7
- CN(C)[C@@H]1CC[C@H](/C(Cl)=N\OC#N)CNC1: 3.5
- CN(C)[C@@H]1CC[C@@H](/C(Cl)=N/OC#N)CNC1: 0.0
- CN(C)[C@@H]1CC[C@@H](/C(Cl)=N\OC#N)CNC1: 2.8

C4H4S (±0.2 kcal/mol):

- CC#CC=S: 46.6
- C#CC(C)=S: 47.0
- C#C[C@@H]1CS1: 51.2
- C#C/C=C\S: 45.6
- thiophene (c1ccsc1): 0.0
- C#CCC=S: 52.5

C7H6BrNO (±0.5 kcal/mol):

- CC(=O)c1cccnc1Br: 4.9
- CC(=O)c1ccc(Br)cn1: 0.3
- CC(=O)c1ccnc(Br)c1: 1.6
- O/N=C/c1ccc(Br)cc1: 33.3
- CC(=O)c1ncccc1Br: 5.6
- CC(=O)c1ccc(Br)nc1: 0.6
- CC(=O)c1cc(Br)ccn1: 0.0

C6H8F2O (±0.19 kcal/mol):

- FC(F)[C@@H]1O[C@H]1C1CC1: 0.0
- FC(F)[C@@H]1O[C@@H]1C1CC1: 1.3